## Effects of one substituent (computed, gas phase, 298.15 K, ±0.6 kcal/mol)

### Bond dissociation enthalpy

substituent	molecule	product	bond dissociation enthalpy (kcal/mol)
methoxycarbonyl	COC(=O)N1CCC(c2ccccc2)CC1=O	COC(=O)N1C[CH]C(c2ccccc2)CC1=O + [H]	100.2
H	O=C1CC(c2ccccc2)CCN1	O=C1CC(c2ccccc2)[CH]CN1 + [H]	99.8
cyclopropyl	O=C1CC(c2ccccc2)CCN1C1CC1	O=C1CC(c2ccccc2)[CH]CN1C1CC1 + [H]	99.4
methyl	CN1CCC(c2ccccc2)CC1=O	CN1C[CH]C(c2ccccc2)CC1=O + [H]	99.5
methylsulfonyl	CS(=O)(=O)N1CCC(c2ccccc2)CC1=O	CS(=O)(=O)N1C[CH]C(c2ccccc2)CC1=O + [H]	100.5
formyl	O=CN1CCC(c2ccccc2)CC1=O	O=CN1C[CH]C(c2ccccc2)CC1=O + [H]	99.1
mercapto	O=C1CC(c2ccccc2)CCN1S	O=C1CC(c2ccccc2)[CH]CN1S + [H]	100.1
dimethylamino	CN(C)N1CCC(c2ccccc2)CC1=O	CN(C)N1C[CH]C(c2ccccc2)CC1=O + [H]	99.4
acetamido	CC(=O)NN1CCC(c2ccccc2)CC1=O	CC(=O)NN1C[CH]C(c2ccccc2)CC1=O + [H]	100.1
nitro	O=C1CC(c2ccccc2)CCN1[N+](=O)[O-]	O=C1CC(c2ccccc2)[CH]CN1[N+](=O)[O-] + [H]	100.7
cyano	N#CN1CCC(c2ccccc2)CC1=O	N#CN1C[CH]C(c2ccccc2)CC1=O + [H]	99.8
hydroxy	O=C1CC(c2ccccc2)CCN1O	O=C1CC(c2ccccc2)[CH]CN1O + [H]	100.0

substituent	molecule	product	bond dissociation enthalpy (kcal/mol)
H	benzylbenzene, c1ccc(Cc2ccccc2)cc1	[c]1ccccc1Cc1ccccc1 + [H]	112.6
hydroxy	Oc1ccc(Cc2ccccc2)cc1	Oc1c[c]c(Cc2ccccc2)cc1 + [H]	112.6
formyl	O=Cc1ccc(Cc2ccccc2)cc1	O=Cc1c[c]c(Cc2ccccc2)cc1 + [H]	113.0
fluoro	Fc1ccc(Cc2ccccc2)cc1	Fc1c[c]c(Cc2ccccc2)cc1 + [H]	112.9
acetamido	CC(=O)Nc1ccc(Cc2ccccc2)cc1	CC(=O)Nc1c[c]c(Cc2ccccc2)cc1 + [H]	112.5
carboxy	O=C(O)c1ccc(Cc2ccccc2)cc1	O=C(O)c1c[c]c(Cc2ccccc2)cc1 + [H]	112.9
amino	Nc1ccc(Cc2ccccc2)cc1	Nc1c[c]c(Cc2ccccc2)cc1 + [H]	112.5
nitro	O=[N+]([O-])c1ccc(Cc2ccccc2)cc1	O=[N+]([O-])c1c[c]c(Cc2ccccc2)cc1 + [H]	113.3
carbamoyl	NC(=O)c1ccc(Cc2ccccc2)cc1	NC(=O)c1c[c]c(Cc2ccccc2)cc1 + [H]	112.8
tert-butyl	CC(C)(C)c1ccc(Cc2ccccc2)cc1	CC(C)(C)c1c[c]c(Cc2ccccc2)cc1 + [H]	112.3
cyano	N#Cc1ccc(Cc2ccccc2)cc1	N#Cc1c[c]c(Cc2ccccc2)cc1 + [H]	113.7
isopropyl	CC(C)c1ccc(Cc2ccccc2)cc1	CC(C)c1c[c]c(Cc2ccccc2)cc1 + [H]	112.3

### Exchange of bromine for chlorine with Cl

substituent	molecule	product	reaction enthalpy (kcal/mol)
H	CC(Br)c1ccc(N)cc1	CC(Cl)c1ccc(N)cc1 + Br	2.3
methoxy	COCC(Br)c1ccc(N)cc1	COCC(Cl)c1ccc(N)cc1 + Br	2.4
hydroxy	Nc1ccc(C(Br)CO)cc1	Nc1ccc(C(Cl)CO)cc1 + Br	2.3
dihydroxyboryl	Nc1ccc(C(Br)CB(O)O)cc1	Nc1ccc(C(Cl)CB(O)O)cc1 + Br	2.4
carboxymethyl	Nc1ccc(C(Br)CCC(=O)O)cc1	Nc1ccc(C(Cl)CCC(=O)O)cc1 + Br	2.4
isopropyl	CC(C)CC(Br)c1ccc(N)cc1	CC(C)CC(Cl)c1ccc(N)cc1 + Br	2.5
difluoromethyl	Nc1ccc(C(Br)CC(F)F)cc1	Nc1ccc(C(Cl)CC(F)F)cc1 + Br	2.2